Computed conformers (gas phase, atoms numbered as in the SMILES, hydrogens last, ±0.4 kJ/mol)

CO[N@@]1C[C@@H]1CN:

conformer: shape | relative energy (kJ/mol)
- 1: C1-O2-N3-C4 -161°; C4-C5-C6-N7 -146°; C5-C6-N7-H16 66° | 0.0
- 2: C1-O2-N3-C4 101°; C4-C5-C6-N7 -29°; C5-C6-N7-H16 180° | 1.2
- 3: C1-O2-N3-C4 -164°; C4-C5-C6-N7 -158°; C5-C6-N7-H16 171° | 7.9
- 4: C1-O2-N3-C4 144°; C4-C5-C6-N7 85°; C5-C6-N7-H16 -56° | 8.1
- 5: C1-O2-N3-C4 147°; C4-C5-C6-N7 90°; C5-C6-N7-H16 178° | 8.8

CO[N@@]1C[C@H]1CN:

- 1: C1-O2-N3-C4 104°; C4-C5-C6-N7 142°; C5-C6-N7-H16 -58° | 0.0
- 2: C1-O2-N3-C4 -180°; C4-C5-C6-N7 4°; C5-C6-N7-H16 -63°; hydrogen bond N7-H···O2 2.28 Å | 4.1
- 3: C1-O2-N3-C4 148°; C4-C5-C6-N7 -90°; C5-C6-N7-H16 -60° | 8.3

COCCN(C)C(=O)CC(F)(F)F:

- 1: C1-O2-C3-C4 176°; O2-C3-C4-N5 -64°; C3-C4-N5-C6 93°; C4-N5-C7-O8 -2°; N5-C7-C9-C10 -89° | 0.0
- 2: C1-O2-C3-C4 177°; O2-C3-C4-N5 -63°; C3-C4-N5-C6 97°; C4-N5-C7-O8 1°; N5-C7-C9-C10 84° | 0.6
- 3: C1-O2-C3-C4 -174°; O2-C3-C4-N5 67°; C3-C4-N5-C6 76°; C4-N5-C7-O8 167°; N5-C7-C9-C10 -84° | 0.6
- 4: C1-O2-C3-C4 -175°; O2-C3-C4-N5 69°; C3-C4-N5-C6 80°; C4-N5-C7-O8 171°; N5-C7-C9-C10 -87° | 0.9
- 5: C1-O2-C3-C4 -178°; O2-C3-C4-N5 63°; C3-C4-N5-C6 -88°; C4-N5-C7-O8 5°; N5-C7-C9-C10 180° | 3.2

CS(=O)(=O)CC(=O)CN[N+](=O)[O-]:

- 1: C1-S2-C5-C6 -72°; S2-C5-C6-O7 84°; C5-C6-C8-N9 -175°; C6-C8-N9-N10 63°; C8-N9-N10-O11 25° | 0.0
- 2: C1-S2-C5-C6 54°; S2-C5-C6-O7 -105°; C5-C6-C8-N9 -170°; C6-C8-N9-N10 61°; C8-N9-N10-O11 24° | 0.8
- 3: C1-S2-C5-C6 72°; S2-C5-C6-O7 -87°; C5-C6-C8-N9 31°; C6-C8-N9-N10 72°; C8-N9-N10-O11 156° | 3.6
- 4: C1-S2-C5-C6 -170°; S2-C5-C6-O7 127°; C5-C6-C8-N9 -162°; C6-C8-N9-N10 60°; C8-N9-N10-O11 23° | 8.8

O=CC[C@@H](C[SiH3])B(O)O:

- 1: O1-C2-C3-C4 77°; C2-C3-C4-C5 158°; C3-C4-C5-Si6 -171°; C3-C4-B7-O8 -153°; C4-B7-O8-H19 -178°; hydrogen bond O9-H···O1 1.83 Å | 0.0
- 2: O1-C2-C3-C4 10°; C2-C3-C4-C5 -176°; C3-C4-C5-Si6 -175°; C3-C4-B7-O8 141°; C4-B7-O8-H19 177° | 10.4
- 3: O1-C2-C3-C4 9°; C2-C3-C4-C5 66°; C3-C4-C5-Si6 58°; C3-C4-B7-O8 -158°; C4-B7-O8-H19 -178° | 16.3
- 4: O1-C2-C3-C4 -114°; C2-C3-C4-C5 -65°; C3-C4-C5-Si6 -166°; C3-C4-B7-O8 85°; C4-B7-O8-H19 -175° | 23.6
- 5: O1-C2-C3-C4 -178°; C2-C3-C4-C5 177°; C3-C4-C5-Si6 -175°; C3-C4-B7-O8 155°; C4-B7-O8-H19 175° | 24.8

COCC(C)(C)C(C)=O:

- 1: C1-O2-C3-C4 179°; O2-C3-C4-C5 -65°; C3-C4-C7-C8 39° | 0.0
- 2: C1-O2-C3-C4 179°; O2-C3-C4-C5 59°; C3-C4-C7-C8 -169° | 1.9
- 3: C1-O2-C3-C4 -178°; O2-C3-C4-C5 -58°; C3-C4-C7-C8 84° | 6.4